## Computed geometry and vibrations (gas phase, Å, at the energy minimum)

### CO[C@@](O)(CSC)[S@](C)=O, C5H12O3S2

Vibrational wavenumbers, cm⁻¹: 52, 91, 92, 103, 136, 166, 194, 221, 232, 247, 302, 313, 320, 345, 376, 396, 513, 568, 656, 706, 720, 737, 796, 827, 923, 952, 967, 984, 1010, 1050, 1081, 1134, 1181, 1197, 1226, 1240, 1310, 1328, 1358, 1449, 1466, 1469, 1470, 1474, 1482, 1496, 1506, 1518, 3044, 3050, 3055, 3070, 3122, 3141, 3144, 3156, 3158, 3168, 3173, 3366
Zero-point energy: 460.7 kJ/mol
Entropy at 298.15 K (vibrations below 60 cm^-1 counted as 60): 466.0 J/(mol K)
Rotational constants (GHz): 1.354, 0.825, 0.644

22
CO[C@@](O)(CSC)[S@](C)=O C5H12O3S2
O 1.597 0.876 2.110
H 0.883 2.886 -0.270
H -0.579 -0.735 2.775
O -0.683 1.528 1.105
H -0.348 -2.338 -3.129
C -0.236 0.538 0.268
O 0.295 1.005 -0.933
H -1.901 -0.679 0.815
H -0.155 -2.197 1.806
H -1.535 -1.032 -2.976
H -2.047 0.122 -0.746
C 0.222 -1.329 2.340
C 1.271 2.039 -0.832
S -0.842 -1.953 -0.867
C -1.360 -0.411 -0.089
H 0.919 -1.638 3.115
H 1.483 2.342 -1.852
C -0.609 -1.439 -2.577
H 0.188 -0.707 -2.656
S 1.184 -0.283 1.243
H 2.186 1.681 -0.360
H 0.068 1.724 1.713

### CO[C@@](O)(CSC)c1ccc(F)cc1, C10H13FO2S

Vibrational wavenumbers, cm⁻¹: 40, 52, 65, 98, 99, 142, 162, 188, 209, 229, 242, 300, 334, 389, 396, 406, 425, 494, 525, 551, 582, 631, 642, 708, 735, 738, 785, 834, 836, 849, 860, 960, 968, 984, 988, 999, 1035, 1061, 1098, 1114, 1174, 1175, 1188, 1218, 1238, 1251, 1265, 1283, 1318, 1326, 1357, 1415, 1440, 1448, 1469, 1475, 1496, 1499, 1524, 1551, 1644, 1658, 3034, 3054, 3068, 3109, 3131, 3142, 3149, 3174, 3191, 3211, 3216, 3226, 3677
Zero-point energy: 565.5 kJ/mol
Entropy at 298.15 K (vibrations below 60 cm^-1 counted as 60): 503.4 J/(mol K)
Rotational constants (GHz): 1.369, 0.303, 0.294

27
CO[C@@](O)(CSC)c1ccc(F)cc1 C10H13FO2S
F 4.189 2.694 -0.665
H -4.687 -1.500 -0.163
H 0.075 -1.887 2.161
C -0.192 -0.833 2.224
H 4.122 0.237 -1.442
C 3.206 0.588 -0.992
H -1.717 0.775 -0.991
C 1.976 2.394 0.054
H -0.822 -0.664 3.092
S -2.697 -1.380 -1.414
H -0.025 1.920 0.657
H -0.824 -0.191 -2.174
C -1.331 -0.220 -1.211
O -0.959 -0.435 1.096
H 2.138 -1.263 -1.194
C 3.121 1.890 -0.536
H -0.748 -2.448 -0.502
C 2.097 -0.240 -0.852
C 0.878 1.554 0.186
C 0.929 0.235 -0.262
C -3.789 -0.895 -0.063
H 1.955 3.417 0.399
H 0.718 -0.237 2.314
H -4.056 0.155 -0.163
O 0.070 -1.964 -0.315
H -3.321 -1.070 0.899
C -0.309 -0.633 -0.144